Calculated conformers (isolated molecules, atoms numbered as in the SMILES, hydrogens last, ±0.1 kcal/mol)

**CC(=O)N/C=C/[C@H]1C[C@H]1B(O)O**

| conformer | shape | energy above the lowest (kcal/mol) |
| --- | --- | --- |
| 1 | C1-C2-N4-C5 -179°; C2-N4-C5-C6 178°; C5-C6-C7-C8 30°; C8-C9-B10-O11 44°; C9-B10-O11-H23 6° | 0.00 |
| 2 | C1-C2-N4-C5 -179°; C2-N4-C5-C6 -180°; C5-C6-C7-C8 149°; C8-C9-B10-O11 -159°; C9-B10-O11-H23 -2° | 0.25 |
| 3 | C1-C2-N4-C5 -177°; C2-N4-C5-C6 -180°; C5-C6-C7-C8 -125°; C8-C9-B10-O11 46°; C9-B10-O11-H23 12° | 2.14 |

**CC(=O)N/C=C\[C@H]1C[C@H]1B(O)O**

| conformer | shape | energy above the lowest (kcal/mol) |
| --- | --- | --- |
| 1 | C1-C2-N4-C5 -179°; C2-N4-C5-C6 175°; C5-C6-C7-C8 -134°; C8-C9-B10-O11 -134°; C9-B10-O11-H23 179° | 0.00 |
| 2 | C1-C2-N4-C5 -176°; C2-N4-C5-C6 174°; C5-C6-C7-C8 -135°; C8-C9-B10-O11 47°; C9-B10-O11-H23 13° | 0.02 |
| 3 | C1-C2-N4-C5 -174°; C2-N4-C5-C6 172°; C5-C6-C7-C8 -132°; C8-C9-B10-O11 21°; C9-B10-O11-H23 178° | 2.53 |
| 4 | C1-C2-N4-C5 1°; C2-N4-C5-C6 176°; C5-C6-C7-C8 -142°; C8-C9-B10-O11 -123°; C9-B10-O11-H23 -1° | 4.36 |

**CC(=O)N/C=C/[C@H]1C[C@@H]1C(C)C**

| conformer | shape | energy above the lowest (kcal/mol) |
| --- | --- | --- |
| 1 | C1-C2-N4-C5 -178°; C2-N4-C5-C6 -178°; C5-C6-C7-C8 -98°; C8-C9-C10-C11 82° | 0.00 |
| 2 | C1-C2-N4-C5 179°; C2-N4-C5-C6 -179°; C5-C6-C7-C8 23°; C8-C9-C10-C11 84° | 0.01 |
| 3 | C1-C2-N4-C5 178°; C2-N4-C5-C6 179°; C5-C6-C7-C8 23°; C8-C9-C10-C11 -153° | 0.08 |
| 4 | C1-C2-N4-C5 -178°; C2-N4-C5-C6 179°; C5-C6-C7-C8 23°; C8-C9-C10-C11 -155° | 1.57 |
| 5 | C1-C2-N4-C5 -178°; C2-N4-C5-C6 178°; C5-C6-C7-C8 22°; C8-C9-C10-C11 -41° | 1.66 |

**CC(=O)N/C=C\[C@H]1C[C@H]1C(C)C**

| conformer | shape | energy above the lowest (kcal/mol) |
| --- | --- | --- |
| 1 | C1-C2-N4-C5 -179°; C2-N4-C5-C6 -179°; C5-C6-C7-C8 -170°; C8-C9-C10-C11 -82° | 0.00 |
| 2 | C1-C2-N4-C5 179°; C2-N4-C5-C6 -179°; C5-C6-C7-C8 55°; C8-C9-C10-C11 -78° | 0.00 |
| 3 | C1-C2-N4-C5 1°; C2-N4-C5-C6 -179°; C5-C6-C7-C8 -170°; C8-C9-C10-C11 154° | 1.27 |
| 4 | C1-C2-N4-C5 -1°; C2-N4-C5-C6 179°; C5-C6-C7-C8 60°; C8-C9-C10-C11 -79° | 1.39 |

**CC(=O)N/C=C/[C@H]1C[C@H]1CF**

| conformer | shape | energy above the lowest (kcal/mol) |
| --- | --- | --- |
| 1 | C1-C2-N4-C5 -180°; C2-N4-C5-C6 178°; C5-C6-C7-C8 27°; C8-C9-C10-F11 150° | 0.00 |
| 2 | C1-C2-N4-C5 179°; C2-N4-C5-C6 179°; C5-C6-C7-C8 26°; C8-C9-C10-F11 -79° | 1.19 |
| 3 | C1-C2-N4-C5 -179°; C2-N4-C5-C6 180°; C5-C6-C7-C8 149°; C8-C9-C10-F11 19° | 1.31 |
| 4 | C1-C2-N4-C5 -1°; C2-N4-C5-C6 -176°; C5-C6-C7-C8 -119°; C8-C9-C10-F11 156° | 1.62 |
| 5 | C1-C2-N4-C5 180°; C2-N4-C5-C6 -180°; C5-C6-C7-C8 -118°; C8-C9-C10-F11 158° | 2.12 |

**CC(=O)N/C=C/[C@H]1C[C@@H]1CF**

| conformer | shape | energy above the lowest (kcal/mol) |
| --- | --- | --- |
| 1 | C1-C2-N4-C5 180°; C2-N4-C5-C6 179°; C5-C6-C7-C8 26°; C8-C9-C10-F11 -149° | 0.00 |
| 2 | C1-C2-N4-C5 178°; C2-N4-C5-C6 180°; C5-C6-C7-C8 26°; C8-C9-C10-F11 80° | 0.61 |
| 3 | C1-C2-N4-C5 -177°; C2-N4-C5-C6 -178°; C5-C6-C7-C8 -100°; C8-C9-C10-F11 -151° | 0.74 |
| 4 | C1-C2-N4-C5 0°; C2-N4-C5-C6 -179°; C5-C6-C7-C8 -106°; C8-C9-C10-F11 -152° | 1.63 |